## Torsional profiles of N#Cc1ccc([C@@H]2C=CC3=CC=C[C@@H]32)cc1, computed (gas phase, the rest relaxed at each angle, atoms numbered as in the SMILES, hydrogens last, from a machine-learned potential, ±0.1 kcal/mol)

{"c5_c6_c7_c8_angle_degrees": -165, "energy_kcal_per_mol": 0.6}
{"c5_c6_c7_c8_angle_degrees": -150, "energy_kcal_per_mol": 0.1}
{"c5_c6_c7_c8_angle_degrees": -135, "energy_kcal_per_mol": 0.0}
{"c5_c6_c7_c8_angle_degrees": -120, "energy_kcal_per_mol": 0.0}
{"c5_c6_c7_c8_angle_degrees": -105, "energy_kcal_per_mol": 0.2}
{"c5_c6_c7_c8_angle_degrees": -90, "energy_kcal_per_mol": 0.7}
{"c5_c6_c7_c8_angle_degrees": -75, "energy_kcal_per_mol": 1.6}
{"c5_c6_c7_c8_angle_degrees": -60, "energy_kcal_per_mol": 3.0}
{"c5_c6_c7_c8_angle_degrees": -45, "energy_kcal_per_mol": 4.3}
{"c5_c6_c7_c8_angle_degrees": -30, "energy_kcal_per_mol": 4.1}
{"c5_c6_c7_c8_angle_degrees": -15, "energy_kcal_per_mol": 2.7}
{"c5_c6_c7_c8_angle_degrees": 0, "energy_kcal_per_mol": 1.5}
{"c5_c6_c7_c8_angle_degrees": 15, "energy_kcal_per_mol": 0.7}
{"c5_c6_c7_c8_angle_degrees": 30, "energy_kcal_per_mol": 0.2}
{"c5_c6_c7_c8_angle_degrees": 45, "energy_kcal_per_mol": 0.0}
{"c5_c6_c7_c8_angle_degrees": 60, "energy_kcal_per_mol": 0.0}
{"c5_c6_c7_c8_angle_degrees": 75, "energy_kcal_per_mol": 0.2}
{"c5_c6_c7_c8_angle_degrees": 90, "energy_kcal_per_mol": 0.8}
{"c5_c6_c7_c8_angle_degrees": 105, "energy_kcal_per_mol": 1.8}
{"c5_c6_c7_c8_angle_degrees": 120, "energy_kcal_per_mol": 3.1}
{"c5_c6_c7_c8_angle_degrees": 135, "energy_kcal_per_mol": 4.2}
{"c5_c6_c7_c8_angle_degrees": 150, "energy_kcal_per_mol": 4.3}
{"c5_c6_c7_c8_angle_degrees": 165, "energy_kcal_per_mol": 3.0}
{"c5_c6_c7_c8_angle_degrees": 180, "energy_kcal_per_mol": 1.5}